Calculated bond dissociation enthalpy by substituent (isolated molecules, 298.15 K, ±0.02 eV):

| substituent | molecule | product | bond dissociation enthalpy (eV) |
| --- | --- | --- | --- |
| ethyl | CCc1nccc(SC)n1 | CCc1n[c]cc(SC)n1 + [H] | 4.636 |
| vinyl | C=Cc1nccc(SC)n1 | C=Cc1n[c]cc(SC)n1 + [H] | 4.637 |
| H | CSc1ccncn1 | CSc1c[c]ncn1 + [H] | 4.654 |
| acetamido | CSc1ccnc(NC(C)=O)n1 | CSc1c[c]nc(NC(C)=O)n1 + [H] | 4.665 |
| acetyl | CSc1ccnc(C(C)=O)n1 | CSc1c[c]nc(C(C)=O)n1 + [H] | 4.668 |
| formyl | CSc1ccnc(C=O)n1 | CSc1c[c]nc(C=O)n1 + [H] | 4.685 |
| hydroxymethyl | CSc1ccnc(CO)n1 | CSc1c[c]nc(CO)n1 + [H] | 4.686 |
| hydroxy | CSc1ccnc(O)n1 | CSc1c[c]nc(O)n1 + [H] | 4.689 |
| chloro | CSc1ccnc(Cl)n1 | CSc1c[c]nc(Cl)n1 + [H] | 4.690 |
| acetoxy | CSc1ccnc(OC(C)=O)n1 | CSc1c[c]nc(OC(C)=O)n1 + [H] | 4.696 |
| trifluoromethyl | CSc1ccnc(C(F)(F)F)n1 | CSc1c[c]nc(C(F)(F)F)n1 + [H] | 4.701 |
| carboxy | CSc1ccnc(C(=O)O)n1 | CSc1c[c]nc(C(=O)O)n1 + [H] | 4.726 |

| substituent | molecule | product | bond dissociation enthalpy (eV) |
| --- | --- | --- | --- |
| tert-butyl | CC(C)(C)c1ccc(Cl)[nH]1 | CC(C)(C)c1[c]cc(Cl)[nH]1 + [H] | 5.159 |
| 4-aminophenyl | Nc1ccc(-c2ccc(Cl)[nH]2)cc1 | Nc1ccc(-c2[c]cc(Cl)[nH]2)cc1 + [H] | 5.171 |
| phenyl | Clc1ccc(-c2ccccc2)[nH]1 | Clc1c[c]c(-c2ccccc2)[nH]1 + [H] | 5.172 |
| aminomethyl | NCc1ccc(Cl)[nH]1 | NCc1[c]cc(Cl)[nH]1 + [H] | 5.174 |
| isopropyl | CC(C)c1ccc(Cl)[nH]1 | CC(C)c1[c]cc(Cl)[nH]1 + [H] | 5.174 |
| cyclopropyl | Clc1ccc(C2CC2)[nH]1 | Clc1c[c]c(C2CC2)[nH]1 + [H] | 5.178 |
| hydroxymethyl | OCc1ccc(Cl)[nH]1 | OCc1[c]cc(Cl)[nH]1 + [H] | 5.179 |
| H | Clc1ccc[nH]1 | Clc1c[c]c[nH]1 + [H] | 5.180 |
| dimethylamino | CN(C)c1ccc(Cl)[nH]1 | CN(C)c1[c]cc(Cl)[nH]1 + [H] | 5.183 |
| methylthio | CSc1ccc(Cl)[nH]1 | CSc1[c]cc(Cl)[nH]1 + [H] | 5.189 |
| acetamido | CC(=O)Nc1ccc(Cl)[nH]1 | CC(=O)Nc1[c]cc(Cl)[nH]1 + [H] | 5.208 |
| methoxycarbonyl | COC(=O)c1ccc(Cl)[nH]1 | COC(=O)c1[c]cc(Cl)[nH]1 + [H] | 5.215 |